Geometry and vibrations, computed (gas phase, Å, at the energy minimum)

N#CC/N=C/C=C/B(O)O, C5H7BN2O2:

17
C5H7BN2O2
N 0.7057 0.7950 1.6185
O -0.6980 -3.2119 -1.6039
C -0.3585 -0.6470 -1.5072
H 2.0611 2.1202 2.4659
O -1.1410 -1.9255 -3.5054
H 0.2757 1.6296 -0.2359
B -0.7403 -1.9904 -2.2094
C 0.3499 0.7376 0.3960
H 0.0920 -1.3946 0.4389
H -0.4079 -3.1898 -0.6927
C 1.0237 2.1167 2.1312
H -1.3623 -2.7913 -3.8556
H 0.8991 2.9112 1.3880
H -0.4073 0.2664 -2.0928
N -0.4884 2.6863 4.1968
C 0.0177 -0.5380 -0.2230
C 0.1787 2.4254 3.2904

Frequencies (harmonic, cm-1): 22, 43, 72, 93, 151, 218, 243, 308, 318, 355, 426, 475, 498, 555, 580, 612, 661, 833, 846, 932, 983, 1008, 1013, 1032, 1036, 1062, 1163, 1248, 1260, 1311, 1354, 1373, 1401, 1443, 1481, 1662, 1702, 2304, 3012, 3027, 3091, 3140, 3151, 3855, 3896
Zero-point energy: 79.0 kcal/mol
Entropy at 298.15 K (vibrations below 60 cm^-1 counted as 60): 432.7 J/(mol K)
Rotational constants (GHz): 4.903, 0.370, 0.362

N#CC/N=C/C=C\C(=O)O, C6H6N2O2:

16
C6H6N2O2
H -2.0337 -0.2214 -2.4408
C -0.4771 -0.6204 -1.0926
N 1.9750 -2.5104 3.4252
C 2.0421 -1.7416 2.5655
C 2.1280 -0.7477 1.4896
H -0.3092 -1.6046 -1.5102
N 1.2753 -1.1403 0.3787
H 1.8788 0.2355 1.9006
H -3.0144 2.8732 -1.4916
H 3.1602 -0.7244 1.1396
H 0.2735 0.6820 0.5154
O -1.2293 2.1497 -0.2934
O -2.8421 1.9888 -1.8387
C 0.3987 -0.2813 0.0252
C -1.7843 1.5122 -1.1542
C -1.4412 0.1509 -1.6184

Frequencies (harmonic, cm-1): 29, 41, 91, 117, 169, 234, 270, 347, 356, 393, 471, 537, 603, 620, 721, 746, 849, 886, 931, 988, 1022, 1032, 1060, 1130, 1182, 1247, 1256, 1332, 1349, 1382, 1460, 1480, 1656, 1699, 1795, 2304, 3019, 3092, 3119, 3186, 3214, 3772
Zero-point energy: 73.2 kcal/mol
Entropy at 298.15 K (vibrations below 60 cm^-1 counted as 60): 416.9 J/(mol K)
Rotational constants (GHz): 4.227, 0.469, 0.447

N#CC/N=C\C=C\C(=O)O, C6H6N2O2:

16
C6H6N2O2
N -0.2113 -1.1552 2.0707
O 2.0620 0.9654 -3.0276
N -2.0910 1.7171 2.1212
H -2.0089 -1.1900 0.9203
C -1.9051 0.5805 2.0232
H 2.2992 -0.1688 -0.8235
C 0.2982 -0.1488 -0.1222
C 0.9513 0.7661 -2.2934
H -2.1896 -1.3800 2.6607
C 1.2686 0.1006 -1.0099
H 1.6436 -1.0653 1.3097
O -0.1493 1.0906 -2.6553
H -0.7103 0.1611 -0.3627
C 0.5981 -0.8184 1.1416
H 1.7780 1.3995 -3.8419
C -1.6335 -0.8544 1.8890

Frequencies (harmonic, cm-1): 31, 43, 104, 116, 154, 199, 259, 340, 346, 428, 455, 564, 611, 648, 680, 735, 870, 915, 943, 980, 994, 1007, 1023, 1134, 1179, 1247, 1269, 1324, 1355, 1383, 1417, 1503, 1663, 1698, 1806, 2297, 3053, 3123, 3124, 3193, 3198, 3773
Zero-point energy: 73.2 kcal/mol
Entropy at 298.15 K (vibrations below 60 cm^-1 counted as 60): 418.0 J/(mol K)
Rotational constants (GHz): 2.615, 0.623, 0.538

N#CC/N=C/C=C/C(F)(F)F, C6H5F3N2:

16
C6H5F3N2
C 1.5833 -2.1720 1.8576
C -2.3068 2.7193 -1.3178
F 2.6004 -2.8978 1.3767
N -3.2392 3.3083 -0.9742
H 0.3532 -2.3123 0.0652
F 0.8368 -2.9932 2.6054
F 2.0964 -1.2456 2.6654
C -1.1400 1.9542 -1.7711
H -0.6291 -0.4572 -1.2101
C 0.7792 -1.5867 0.7453
H -0.5240 2.6128 -2.3829
H -1.4897 1.1269 -2.3974
C -0.1920 0.2606 -0.5079
H 1.0270 0.4397 1.2818
N -0.3525 1.5177 -0.6299
C 0.5969 -0.2747 0.5940

Frequencies (harmonic, cm-1): 26, 53, 70, 103, 156, 213, 240, 307, 319, 353, 424, 438, 510, 557, 582, 632, 693, 851, 881, 931, 984, 1004, 1019, 1062, 1146, 1186, 1211, 1256, 1288, 1314, 1339, 1362, 1409, 1482, 1685, 1728, 2305, 3013, 3030, 3095, 3193, 3210
Zero-point energy: 66.7 kcal/mol
Entropy at 298.15 K (vibrations below 60 cm^-1 counted as 60): 436.1 J/(mol K)
Rotational constants (GHz): 3.574, 0.325, 0.319